Conformers, calculated (isolated molecules, atoms numbered as in the SMILES, hydrogens last, machine-learned potential, ±0.1 kcal/mol)

NCN(Cn1cc(O)nn1)c1ccncn1

| conformer | shape | relative energy (kcal/mol) |
| --- | --- | --- |
| 1 | H17-N1-C2-N3 64°; N1-C2-N3-C4 -89°; C2-N3-C4-N5 78°; N3-C4-N5-C6 87°; C6-C7-O8-H24 179° | 0.00 |
| 2 | H17-N1-C2-N3 68°; N1-C2-N3-C4 -36°; C2-N3-C4-N5 -68°; N3-C4-N5-C6 -81°; C6-C7-O8-H24 -180° | 1.98 |
| 3 | H17-N1-C2-N3 89°; N1-C2-N3-C4 -32°; C2-N3-C4-N5 -73°; N3-C4-N5-C6 -91°; C6-C7-O8-H24 -179° | 2.42 |
| 4 | H17-N1-C2-N3 164°; N1-C2-N3-C4 -77°; C2-N3-C4-N5 -86°; N3-C4-N5-C6 -83°; C6-C7-O8-H24 -179° | 2.51 |
| 5 | H17-N1-C2-N3 66°; N1-C2-N3-C4 -118°; C2-N3-C4-N5 -76°; N3-C4-N5-C6 -80°; C6-C7-O8-H24 -179° | 2.58 |

NCN(N)c1cc(O)nc(F)n1

| conformer | shape | relative energy (kcal/mol) |
| --- | --- | --- |
| 1 | H13-N1-C2-N3 -84°; N1-C2-N3-N4 -64°; C2-N3-N4-H17 42°; C2-N3-C5-C6 -166°; C6-C7-O8-H20 180° | 0.00 |
| 2 | H13-N1-C2-N3 60°; N1-C2-N3-N4 75°; C2-N3-N4-H17 -125°; C2-N3-C5-C6 -18°; C6-C7-O8-H20 180° | 1.00 |
| 3 | H13-N1-C2-N3 58°; N1-C2-N3-N4 -78°; C2-N3-N4-H17 -128°; C2-N3-C5-C6 -170°; C6-C7-O8-H20 -180° | 1.09 |
| 4 | H13-N1-C2-N3 -168°; N1-C2-N3-N4 -80°; C2-N3-N4-H17 -130°; C2-N3-C5-C6 12°; C6-C7-O8-H20 -179° | 2.86 |